Reaction enthalpies from bond strengths, calculated (isolated molecules, 298.15 K, bond dissociation enthalpies in kJ/mol, from a machine-learned potential, ±2 kJ/mol):

C=CCN=CC=CC(C)C + CCl -> C + C=CCN=CC=CC(C)CCl
Broken: H-C in C=CCN=CC=CC(C)C 430, C-Cl in CCl 350
Formed: H-C in C 438, C-Cl in C=CCN=CC=CC(C)CCl 360
ΔH = 780 - 798 = -18 kJ/mol

O=CCSC(=O)CO + C -> CSCC=O + O=CCO
Broken: S-C in O=CCSC(=O)CO 319, C-H in C 438
Formed: S-C in CSCC=O 314, C-H in O=CCO 383
ΔH = 757 - 697 = 60 kJ/mol

Nc1cccc(C=CCc2ccccc2)c1 + BrBr -> NBr + Brc1cccc(C=CCc2ccccc2)c1
Broken: N-C in Nc1cccc(C=CCc2ccccc2)c1 435, Br-Br in BrBr 192
Formed: N-Br in NBr 218, C-Br in Brc1cccc(C=CCc2ccccc2)c1 344
ΔH = 627 - 562 = 65 kJ/mol